Molecules relaxed and distorted: computed positions (Å); atoms in the order of the SMILES, hydrogens last

# C=CCCC#Cc1ccc([N+](=O)[O-])cc1

Relaxed:
26
positions
C 2.682 0.866 -4.026
C 2.291 0.344 -2.864
C 2.552 -1.068 -2.449
C 1.257 -1.847 -2.174
C 0.492 -1.283 -1.063
C -0.114 -0.799 -0.136
C -0.838 -0.232 0.957
C -0.157 0.406 2.001
C -0.855 0.960 3.063
C -2.238 0.866 3.068
N -2.983 1.454 4.187
O -2.339 2.005 5.068
O -4.201 1.355 4.171
C -2.943 0.241 2.051
C -2.236 -0.308 0.993
H 2.465 1.893 -4.284
H 3.235 0.278 -4.747
H 1.736 0.958 -2.163
H 3.161 -1.082 -1.543
H 3.112 -1.583 -3.231
H 1.496 -2.886 -1.942
H 0.636 -1.850 -3.071
H 0.921 0.463 1.972
H -0.351 1.458 3.875
H -4.020 0.193 2.098
H -2.759 -0.800 0.187

6.8 kcal/mol higher:
26
positions
C 2.682 0.887 -4.010
C 2.267 0.324 -2.857
C 2.557 -1.090 -2.480
C 1.287 -1.872 -2.151
C 0.517 -1.254 -1.058
C -0.122 -0.772 -0.148
C -0.828 -0.224 0.975
C -0.154 0.409 2.030
C -0.869 0.976 3.050
C -2.249 0.874 3.072
N -2.969 1.427 4.196
O -2.331 2.004 5.088
O -4.192 1.400 4.138
C -2.950 0.180 2.067
C -2.242 -0.311 0.971
H 2.504 1.906 -4.289
H 3.248 0.271 -4.724
H 1.765 0.964 -2.134
H 3.176 -1.083 -1.560
H 3.111 -1.570 -3.228
H 1.511 -2.903 -1.947
H 0.626 -1.888 -3.024
H 0.890 0.465 2.013
H -0.369 1.456 3.865
H -3.989 0.190 2.115
H -2.748 -0.778 0.194

# CN(CC(F)(F)F)C(=O)CCl

Relaxed:
18
positions
C -0.427 -1.646 1.084
N -0.170 -0.628 0.074
C -0.883 0.617 0.161
C -0.277 1.578 1.165
F 0.989 1.882 0.853
F -0.270 1.075 2.402
F -0.972 2.716 1.191
C 0.826 -0.874 -0.826
O 1.497 -1.888 -0.783
C 1.083 0.150 -1.917
Cl -0.264 0.198 -3.091
H -1.466 -1.573 1.395
H 0.215 -1.522 1.954
H -0.237 -2.622 0.647
H -0.920 1.122 -0.800
H -1.909 0.431 0.476
H 1.223 1.156 -1.533
H 1.966 -0.174 -2.453

42.1 kcal/mol higher:
18
positions
C -0.400 -1.661 1.175
N -0.208 -0.589 0.011
C -0.846 0.576 0.079
C -0.269 1.616 1.202
F 1.013 1.910 0.854
F -0.318 1.121 2.437
F -0.945 2.648 1.155
C 0.790 -0.837 -0.827
O 1.531 -1.920 -0.758
C 1.091 0.168 -1.903
Cl -0.332 0.262 -3.046
H -1.395 -1.548 1.405
H 0.181 -1.499 1.965
H -0.135 -2.676 0.632
H -0.875 1.151 -0.808
H -1.965 0.438 0.494
H 1.213 1.213 -1.514
H 1.938 -0.118 -2.422